Isomers of C7H9ClN6O, calculated (gas phase, 298.15 K, from a machine-learned potential, ±0.011 eV)

isomer,ΔH relative to the lowest isomer listed (eV)
CC(C)(C)O/N=C(/C#N)n1nnnc1Cl,0.000
CC(C)(C)O/N=C(\C#N)n1nnnc1Cl,0.008